## Enthalpies of isomers (calculated, gas phase, 298.15 K, ±0.012 eV)

### C12H23N3O3

isomer: enthalpy above the lowest of these (eV)
CO[C@@]1(/C=N/O)CC[C@@H](NC(=O)CC(C)C)CN1: 0.000
CO[C@@]1(/C=N\O)CC[C@@H](NC(=O)CC(C)C)CN1: 0.096
CO[C@@]1(/C=N/O)CC[C@H](NC(=O)CC(C)C)CN1: 0.187
CO[C@@]1(/C=N\O)CC[C@H](NC(=O)CC(C)C)CN1: 0.226

### C13H10F4

FC(F)(F)c1ccc([C@H]2C=C[C@@H](F)C=C2)cc1: 0.000
FC(F)(F)c1ccc([C@H]2C=C[C@H](F)C=C2)cc1: 0.008

### C10H8N2O3

N#Cc1ccc(CO/C=C/[N+](=O)[O-])cc1: 0.000
N#Cc1ccc(CO/C=C\[N+](=O)[O-])cc1: 0.163